## Conformers, calculated (isolated molecules, atoms numbered as in the SMILES, hydrogens last, from a machine-learned potential, ±0.1 kcal/mol)

### CSc1cccc(C(=O)CC(F)(F)F)c1

conformer: shape | relative energy (kcal/mol)
- 1: C1-S2-C3-C4 -180°; C6-C7-C8-O9 176°; C7-C8-C10-C11 180°; C8-C10-C11-F12 61° | 0.00
- 2: C1-S2-C3-C4 179°; C6-C7-C8-O9 -180°; C7-C8-C10-C11 89°; C8-C10-C11-F12 -65° | 0.11
- 3: C1-S2-C3-C4 2°; C6-C7-C8-O9 3°; C7-C8-C10-C11 179°; C8-C10-C11-F12 62° | 0.67
- 4: C1-S2-C3-C4 117°; C6-C7-C8-O9 -1°; C7-C8-C10-C11 87°; C8-C10-C11-F12 56° | 1.44

### CSc1cccc(C(=O)CO)c1

- 1: C1-S2-C3-C4 180°; C6-C7-C8-O9 178°; C7-C8-C10-O11 -180°; C8-C10-O11-H21 0°; hydrogen bond O11-H···O9 1.99 Å | 0.00
- 2: C1-S2-C3-C4 1°; C6-C7-C8-O9 0°; C7-C8-C10-O11 180°; C8-C10-O11-H21 0°; hydrogen bond O11-H···O9 1.99 Å | 0.65
- 3: C1-S2-C3-C4 113°; C6-C7-C8-O9 -1°; C7-C8-C10-O11 180°; C8-C10-O11-H21 0°; hydrogen bond O11-H···O9 1.99 Å | 1.75
- 4: C1-S2-C3-C4 -60°; C6-C7-C8-O9 179°; C7-C8-C10-O11 -180°; C8-C10-O11-H21 -1°; hydrogen bond O11-H···O9 1.98 Å | 1.95
- 5: C1-S2-C3-C4 -86°; C6-C7-C8-O9 178°; C7-C8-C10-O11 179°; C8-C10-O11-H21 1°; hydrogen bond O11-H···O9 1.99 Å | 2.05

### CSc1cccc(C(=O)CS(C)(=O)=O)c1

- 1: C1-S2-C3-C4 -175°; C6-C7-C8-O9 17°; C7-C8-C10-S11 -95°; C8-C10-S11-C12 -60° | 0.00
- 2: C1-S2-C3-C4 -179°; C6-C7-C8-O9 165°; C7-C8-C10-S11 97°; C8-C10-S11-C12 62° | 0.46
- 3: C1-S2-C3-C4 130°; C6-C7-C8-O9 -15°; C7-C8-C10-S11 93°; C8-C10-S11-C12 59° | 1.00
- 4: C1-S2-C3-C4 0°; C6-C7-C8-O9 163°; C7-C8-C10-S11 98°; C8-C10-S11-C12 65° | 1.07